Enthalpies of homolysis, calculated (isolated molecules, 298.15 K, ±0.5 kcal/mol)

CCOC1CCNN1:

bond	radicals formed	enthalpy of homolysis (kcal/mol)
C-H	[CH2]COC1CCNN1 + hydrogen atom ([H])	102.4
C-H	CCOC1[CH]CNN1 + hydrogen atom ([H])	99.7
C-H	C[CH]OC1CCNN1 + hydrogen atom ([H])	96.4
C-H	CCO[C]1CCNN1 + hydrogen atom ([H])	96.1
C-H	CCOC1C[CH]NN1 + hydrogen atom ([H])	94.8
C-C	methyl radical ([CH3]) + [CH2]OC1CCNN1	87.8
C-O	CC[O] + [CH]1CCNN1	86.4
C-O	ethyl radical ([CH2]C) + [O]C1CCNN1	84.4
N-H	CCOC1CCN[N]1 + hydrogen atom ([H])	79.4
N-H	CCOC1CC[N]N1 + hydrogen atom ([H])	79.1

C#CCC=CNC(C=C)SC:

bond	radicals formed	enthalpy of homolysis (kcal/mol)
C-H	[C]#CCC=CNC(C=C)SC + hydrogen atom ([H])	132.8
C-H	C#CC[C]=CNC(C=C)SC + hydrogen atom ([H])	112.3
C-H	[CH]=CC(NC=CCC#C)SC + hydrogen atom ([H])	111.6
C-H	C#CCC=CNC([C]=C)SC + hydrogen atom ([H])	108.8
C-C	[C]#C + [CH2]C=CNC(C=C)SC	107.6
C-H	C#CCC=[C]NC(C=C)SC + hydrogen atom ([H])	107.4
C-N	[CH]=CCC#C + C=CC([NH])SC	100.4
C-H	C#CCC=CNC(C=C)S[CH2] + hydrogen atom ([H])	94.7
C-C	C#C[CH2] + [CH]=CNC(C=C)SC	91.4
C-C	C#CCC=CN[CH]SC + vinyl radical ([CH]=C)	90.3
N-H	C#CCC=C[N]C(C=C)SC + hydrogen atom ([H])	85.3
C-H	C#CCC=CN[C](C=C)SC + hydrogen atom ([H])	75.9
C-S	C#CCC=CNC([S])C=C + methyl radical ([CH3])	74.9
C-H	C#C[CH]C=CNC(C=C)SC + hydrogen atom ([H])	74.0
C-N	C#CCC=C[NH] + C=C[CH]SC	53.0
C-S	C#CCC=CN[CH]C=C + C[S]	51.1

CC(C)(C)CC(=O)C=C[Si](C)(C)C:

bond	radicals formed	enthalpy of homolysis (kcal/mol)
C-H	CC(C)(C)CC(=O)[C]=C[Si](C)(C)C + hydrogen atom ([H])	102.4
C-H	[CH2]C(C)(C)CC(=O)C=C[Si](C)(C)C + hydrogen atom ([H])	102.2
C-Si	[CH]=CC(=O)CC(C)(C)C + C[Si](C)C	101.6
C-H	[CH2][Si](C)(C)C=CC(=O)CC(C)(C)C + hydrogen atom ([H])	101.3
C-H	CC(C)(C)CC(=O)C=[C][Si](C)(C)C + hydrogen atom ([H])	101.1
C-H	CC(C)(C)[CH]C(=O)C=C[Si](C)(C)C + hydrogen atom ([H])	91.5
C-C	CC(C)(C)C[C]=O + [CH]=C[Si](C)(C)C	91.3
C-Si	C[Si](C)C=CC(=O)CC(C)(C)C + methyl radical ([CH3])	90.4
C-C	methyl radical ([CH3]) + C[C](C)CC(=O)C=C[Si](C)(C)C	85.8
C-C	[CH2]C(C)(C)C + C[Si](C)(C)C=C[C]=O	83.1
C-C	tert-butyl radical (C[C](C)C) + [CH2]C(=O)C=C[Si](C)(C)C	80.5